Dissociation curves (computed, gas phase, molecules kept rigid in the shapes that they have in contact, zero with the same shapes far apart, machine-learned potential, ±0.4 kJ/mol):

NC[C@@H](Cl)CF and Cc1ccccc1, Cl···C

distance (Å): interaction energy (kJ/mol)
3.24: -16
3.44: -26
3.64: -28
3.84: -26
4.04: -24
4.34: -19
4.64: -14
5.14: -9
5.64: -6
6.64: -3
7.64: -1
9.64: -1

CC#C[C@@H](C)F and CCO, C···H

1.92: -11
2.12: -21
2.32: -23
2.52: -22
2.72: -19
3.02: -15
3.32: -11
3.82: -7
4.32: -4
5.32: -2
6.32: -1
8.32: 0

Cc1ccccc1 and N#N, C···N

2.95: -3
3.15: -6
3.35: -7
3.55: -7
3.75: -6
4.05: -5
4.35: -3
4.85: -2
5.35: -1
6.35: 0
7.35: 0
9.35: 0

NC(=O)NCO and C=O, H···O

1.71: -16
1.91: -31
2.11: -34
2.31: -32
2.51: -29
2.81: -23
3.11: -18
3.61: -12
4.11: -8
5.11: -4
6.11: -2
8.11: -1

C=NCBr and CBr, C···Br

3.34: -9
3.54: -15
3.74: -17
3.94: -16
4.14: -14
4.44: -11
4.74: -9
5.24: -6
5.74: -4
6.74: -2
7.74: -1
9.74: 0

O=C(Cl)CS and CCO, S···O

2.96: -16
3.16: -26
3.36: -28
3.56: -27
3.76: -24
4.06: -19
4.36: -14
4.86: -9
5.36: -6
6.36: -3
7.36: -1
9.36: 0